**Electron affinities of radicals, calculated (gas phase, 298.15 K, from a machine-learned potential, ±0.02 eV)**

| radical | anion | electron affinity (eV) |
| --- | --- | --- |
| [C]#CN1CCN(Cc2ccccc2)CC1 | [C-]#CN1CCN(Cc2ccccc2)CC1 | 2.035 |
| [C]#CN1CCN(F)CC1 | [C-]#CN1CCN(F)CC1 | 2.307 |